A distorted molecule: calculated forces (hartree/bohr, ±0.00018) and positions (bohr); atoms in the order of the SMILES, hydrogens last

CC1(C#N)OCCO1

Energy above the relaxed shape: 0.1624 hartree

15
forces, positions
C -0.1161 0.0513 0.1688 0.073 1.033 3.718
C -0.0612 -0.0604 -0.3014 -0.245 0.163 1.479
C 0.0553 -0.0114 0.0262 -3.133 -0.612 0.792
N -0.0080 0.0057 -0.0056 -4.933 -1.822 0.499
O -0.0086 0.0594 0.0482 1.405 -1.936 0.377
C -0.0567 0.0256 -0.0109 1.614 -1.719 -2.267
C 0.0026 -0.1019 0.0801 0.358 1.448 -3.130
O 0.0086 -0.0228 0.0093 -0.019 2.372 -0.584
H 0.1451 0.0601 0.0207 1.645 1.699 4.182
H -0.0151 -0.0157 0.0143 -0.080 -0.452 5.065
H 0.0244 -0.0446 -0.0194 -1.341 2.702 4.318
H -0.0061 -0.0025 0.0068 3.515 -2.070 -2.993
H 0.0250 0.0072 -0.0170 0.034 -3.008 -2.846
H 0.0091 0.0331 -0.0045 -1.335 0.547 -3.993
H 0.0017 0.0170 -0.0155 1.894 2.352 -4.023

Bond to hydrogen, length, relaxed length, force on H away from its neighbour:
C1–H9 1.769 2.053 0.1570
C1–H10 2.011 2.052 0.0223
C1–H11 2.268 2.054 -0.0532
C6–H12 2.065 2.051 -0.0076
C6–H13 2.120 2.060 -0.0184
C7–H14 2.103 2.058 -0.0197
C7–H15 1.993 2.051 0.0160